Computed vibrations (isolated molecules, harmonic):

C=C[C@H](CCO)O/C=C\c1ccc(Cl)cc1, C13H15ClO2:

Frequencies (harmonic, cm-1): 15, 32, 59, 66, 77, 88, 123, 138, 185, 216, 243, 267, 291, 337, 356, 376, 417, 419, 451, 479, 510, 514, 563, 622, 642, 685, 718, 747, 758, 811, 842, 855, 874, 906, 932, 946, 956, 968, 994, 1002, 1020, 1033, 1068, 1091, 1114, 1121, 1127, 1142, 1169, 1201, 1223, 1237, 1252, 1284, 1312, 1314, 1323, 1337, 1355, 1390, 1404, 1429, 1439, 1455, 1465, 1470, 1517, 1531, 1608, 1643, 1693, 1703, 2991, 3012, 3043, 3096, 3099, 3143, 3162, 3173, 3180, 3194, 3207, 3211, 3225, 3239, 3812
Zero-point energy: 158.3 kcal/mol
Entropy at 298.15 K (vibrations below 60 cm^-1 counted as 60): 539.9 J/(mol K)
Rotational constants (GHz): 0.938, 0.206, 0.179

C=C[C@H](CCl)O/C=C/CC(=O)O, C8H11ClO3:

Frequencies (harmonic, cm-1): 29, 36, 44, 69, 89, 136, 157, 208, 221, 260, 316, 330, 366, 414, 467, 521, 563, 638, 655, 664, 699, 790, 809, 841, 890, 935, 954, 967, 979, 1021, 1029, 1099, 1123, 1142, 1157, 1188, 1205, 1249, 1291, 1301, 1320, 1336, 1359, 1376, 1394, 1419, 1455, 1461, 1498, 1696, 1718, 1819, 3031, 3045, 3094, 3099, 3162, 3167, 3183, 3189, 3202, 3258, 3771
Zero-point energy: 114.2 kcal/mol
Entropy at 298.15 K (vibrations below 60 cm^-1 counted as 60): 485.1 J/(mol K)
Rotational constants (GHz): 1.242, 0.372, 0.296

C=C[C@H](CCl)O/C=C/Cc1ccccc1, C13H15ClO:

Frequencies (harmonic, cm-1): 12, 22, 30, 62, 70, 102, 118, 182, 212, 239, 250, 298, 311, 360, 368, 411, 418, 480, 508, 590, 625, 645, 698, 710, 754, 793, 806, 840, 852, 861, 906, 932, 953, 954, 960, 989, 1005, 1011, 1019, 1019, 1050, 1099, 1100, 1116, 1150, 1172, 1184, 1199, 1223, 1232, 1239, 1283, 1293, 1313, 1328, 1346, 1347, 1368, 1372, 1380, 1465, 1479, 1489, 1494, 1532, 1632, 1653, 1698, 1708, 3025, 3042, 3067, 3096, 3144, 3158, 3165, 3168, 3175, 3186, 3188, 3194, 3202, 3206, 3240
Zero-point energy: 155.2 kcal/mol
Entropy at 298.15 K (vibrations below 60 cm^-1 counted as 60): 521.9 J/(mol K)
Rotational constants (GHz): 1.272, 0.199, 0.187

C=C[C@H](CCl)O/C=C\Cc1ccccc1, C13H15ClO:

Frequencies (harmonic, cm-1): 28, 41, 50, 65, 78, 95, 123, 155, 186, 240, 286, 301, 330, 378, 392, 409, 482, 489, 552, 607, 628, 664, 709, 722, 748, 755, 790, 831, 844, 858, 913, 930, 951, 951, 966, 986, 1003, 1017, 1020, 1023, 1031, 1050, 1097, 1099, 1128, 1160, 1172, 1185, 1199, 1215, 1227, 1270, 1291, 1318, 1329, 1341, 1357, 1364, 1380, 1424, 1453, 1483, 1486, 1490, 1532, 1632, 1652, 1697, 1708, 2998, 3045, 3090, 3094, 3144, 3160, 3163, 3168, 3175, 3184, 3186, 3194, 3202, 3206, 3256
Zero-point energy: 155.3 kcal/mol
Entropy at 298.15 K (vibrations below 60 cm^-1 counted as 60): 516.7 J/(mol K)
Rotational constants (GHz): 0.627, 0.435, 0.362

C=C[C@H](CCl)O/C=C/NC(C)=O, C8H12ClNO2:

Frequencies (harmonic, cm-1): 29, 40, 43, 63, 78, 101, 106, 164, 180, 215, 281, 306, 350, 363, 412, 452, 460, 511, 610, 626, 653, 701, 796, 810, 836, 934, 938, 961, 970, 1011, 1015, 1046, 1058, 1110, 1154, 1202, 1223, 1232, 1274, 1282, 1312, 1316, 1343, 1354, 1385, 1408, 1464, 1476, 1479, 1495, 1538, 1692, 1737, 1749, 3034, 3058, 3094, 3142, 3144, 3150, 3161, 3164, 3192, 3241, 3265, 3655
Zero-point energy: 121.0 kcal/mol
Entropy at 298.15 K (vibrations below 60 cm^-1 counted as 60): 505.0 J/(mol K)
Rotational constants (GHz): 1.423, 0.332, 0.297

C=C[C@H](CCl)O/C=C/S(C)(=O)=O, C7H11ClO3S:

Frequencies (harmonic, cm-1): 34, 39, 81, 92, 108, 114, 180, 210, 219, 257, 293, 308, 325, 357, 372, 436, 510, 518, 592, 634, 646, 764, 794, 798, 837, 882, 954, 962, 976, 987, 994, 1009, 1017, 1092, 1132, 1171, 1225, 1245, 1262, 1284, 1320, 1352, 1354, 1361, 1378, 1396, 1451, 1462, 1462, 1474, 1666, 1696, 3038, 3060, 3095, 3155, 3161, 3165, 3166, 3176, 3215, 3226, 3252
Zero-point energy: 111.2 kcal/mol
Entropy at 298.15 K (vibrations below 60 cm^-1 counted as 60): 489.5 J/(mol K)
Rotational constants (GHz): 1.212, 0.335, 0.289